# Bonds broken and formed (calculated, isolated molecules, 298.15 K, bond dissociation enthalpies in kJ/mol, machine-learned potential, ±2 kJ/mol)

C=CCC=CCC=O + CCl → C=CCC=CCC + O=CCl
Broken: C-C in C=CCC=CCC=O 286.2, C-Cl in CCl 349.7
Formed: C-C in C=CCC=CCC 313.7, C-Cl in O=CCl 347.1
ΔH = 635.9 - 660.8 = -24.9 kJ/mol

CC#CC(C=O)C=CNC(C)=O + C → CNC(C)=O + C=CC(C#CC)C=O
Broken: N-C in CC#CC(C=O)C=CNC(C)=O 474.3, C-H in C 438.0
Formed: N-C in CNC(C)=O 394.4, C-H in C=CC(C#CC)C=O 469.0
ΔH = 912.3 - 863.4 = 48.9 kJ/mol

CC#CC(C=O)C=Cc1ccco1 + S → CC#CS + O=CCC=Cc1ccco1
Broken: C-C in CC#CC(C=O)C=Cc1ccco1 408.5, S-H in S 380.5
Formed: C-S in CC#CS 449.1, C-H in O=CCC=Cc1ccco1 311.5
ΔH = 789.0 - 760.6 = 28.4 kJ/mol